A distorted molecule: calculated positions (Å) and forces (eV/Å, ±0.009); atoms in the order of the SMILES, hydrogens last

## N[C@H]1C(=O)N[C@H]1C1CC1

Energy above the relaxed shape: 6.138 eV

| atom | x (Å) | y (Å) | z (Å) | Fx (eV/Å) | Fy (eV/Å) | Fz (eV/Å) |
| --- | --- | --- | --- | --- | --- | --- |
| N1 | -1.058 | 1.513 | 1.270 | -0.783 | -1.737 | 1.836 |
| C2 | -1.462 | 0.812 | 0.194 | -3.651 | -3.550 | -3.020 |
| C3 | -1.034 | 1.191 | -1.220 | -1.155 | 4.426 | -5.881 |
| O4 | -1.122 | 2.238 | -2.058 | 0.631 | -5.109 | 4.617 |
| N5 | -0.674 | -0.120 | -1.507 | 3.559 | 2.918 | -6.656 |
| C6 | -0.632 | -0.575 | -0.257 | -5.345 | -3.380 | 4.814 |
| C7 | 0.440 | -0.951 | 0.681 | 8.594 | 4.408 | -15.672 |
| C8 | 1.975 | -0.073 | 0.509 | -6.110 | -3.162 | -6.185 |
| C9 | 1.698 | -1.525 | -0.179 | 0.493 | 0.451 | 11.895 |
| H10 | -1.671 | 2.222 | 1.484 | -1.084 | 1.992 | 0.696 |
| H11 | -0.158 | 1.772 | 1.108 | 2.961 | 1.498 | 0.147 |
| H12 | -2.723 | 0.547 | 0.179 | 3.695 | 0.882 | 0.070 |
| H13 | -0.119 | -0.470 | -2.403 | -1.710 | 1.095 | 2.637 |
| H14 | -1.401 | -1.509 | -0.377 | 1.500 | 1.330 | 1.529 |
| H15 | 0.109 | -1.165 | 1.468 | -3.849 | -3.876 | 11.792 |
| H16 | 2.250 | 0.238 | 1.422 | 1.815 | 0.507 | 2.777 |
| H17 | 1.633 | 0.609 | -0.305 | 1.059 | 0.328 | 1.201 |
| H18 | 2.131 | -2.341 | 0.567 | -0.459 | 1.406 | -2.232 |
| H19 | 1.677 | -1.779 | -1.129 | -0.163 | -0.425 | -4.366 |